**Computed electron affinities of radicals (isolated molecules, 298.15 K, from a machine-learned potential, ±0.5 kcal/mol)**

radical: anion, electron affinity (kcal/mol)
COC(=O)c1nc(C[NH])cs1: COC(=O)c1nc(C[NH-])cs1, 31.2
[CH2]C(=O)C(O)C(C)=O: [CH2-]C(=O)C(O)C(C)=O, 60.4
CC(=O)[C](O)C(C)=O: CC(=O)[C-](O)C(C)=O, 51.0
CC(=O)C([O])C(C)=O: CC(=O)C([O-])C(C)=O, 63.4
[O]C(=O)c1cc(C(=O)N2CCCCC2)cc2ncccc12: O=C([O-])c1cc(C(=O)N2CCCCC2)cc2ncccc12, 92.3